Tautomeric equilibria (computed, gas phase, 298.15 K, ±1.7 kJ/mol)

tautomer A: tautomer B | ΔH (A to B) (kJ/mol) | ΔG (A to B) (kJ/mol) | B at equilibrium (%)
- O=Cc1cc(Br)n[nH]1: O=CC1C=C(Br)N=N1 | 135.3 | 132.5 | <1
- O=Cc1cc(Br)n[nH]1: O=Cc1cc(Br)[nH]n1 | 4.0 | 3.7 | 19
- O=Cc1cc(Br)n[nH]1: OC=C1C=C(Br)N=N1 | 96.6 | 97.4 | <1
- O=Cc1cc(C(=O)O)n[nH]1: O=C(O)C1=CC(=CO)N=N1 | 96.6 | 97.5 | <1
- O=Cc1cc(C(=O)O)n[nH]1: O=CC1=CC(=C(O)O)N=N1 | 125.3 | 125.7 | <1
- O=Cc1cc(C(=O)O)n[nH]1: O=CC1C=C(C(=O)O)N=N1 | 145.6 | 143.0 | <1
- O=Cc1cc(C(=O)O)n[nH]1: O=Cc1cc(C(=O)O)[nH]n1 | -5.6 | -6.2 | 92
- O=Cc1cc(C=O)[nH]n1: O=CC1=CC(=CO)N=N1 | 101.6 | 102.1 | <1
- O=Cc1cc(C=O)[nH]n1: O=CC1=CC(C=O)N=N1 | 148.1 | 144.4 | <1